## Conformers, calculated (isolated molecules, atoms numbered as in the SMILES, hydrogens last, ±0.4 kJ/mol)

### CP(C)[C@H](c1ccccc1)c1ccc(F)cc1

| conformer | shape | energy above the lowest (kJ/mol) |
| --- | --- | --- |
| 1 | C1-P2-C4-C5 -68°; P2-C4-C5-C6 141°; P2-C4-C11-C12 -107° | 0.00 |
| 2 | C1-P2-C4-C5 -66°; P2-C4-C5-C6 133°; P2-C4-C11-C12 -119° | 0.05 |
| 3 | C1-P2-C4-C5 47°; P2-C4-C5-C6 -87°; P2-C4-C11-C12 -176° | 6.05 |
| 4 | C1-P2-C4-C5 -52°; P2-C4-C5-C6 93°; P2-C4-C11-C12 -3° | 6.08 |

### CP(C)[C@H](c1ccccc1)c1cccs1

| conformer | shape | energy above the lowest (kJ/mol) |
| --- | --- | --- |
| 1 | C1-P2-C4-C5 -63°; P2-C4-C5-C6 111°; P2-C4-C11-C12 35° | 0.00 |
| 2 | C1-P2-C4-C5 50°; P2-C4-C5-C6 -84°; P2-C4-C11-C12 -8° | 4.85 |
| 3 | C1-P2-C4-C5 -43°; P2-C4-C5-C6 -73°; P2-C4-C11-C12 92° | 14.65 |

### CS(=O)(=O)[C@H](C(N)=O)c1ccccc1

| conformer | shape | energy above the lowest (kJ/mol) |
| --- | --- | --- |
| 1 | C1-S2-C5-C6 175°; S2-C5-C6-N7 58°; C5-C6-N7-H19 -173°; S2-C5-C9-C10 -111°; hydrogen bond N7-H···O4 2.09 Å | 0.00 |
| 2 | C1-S2-C5-C6 72°; S2-C5-C6-N7 108°; C5-C6-N7-H19 -170°; S2-C5-C9-C10 96° | 0.69 |
| 3 | C1-S2-C5-C6 177°; S2-C5-C6-N7 -41°; C5-C6-N7-H19 13°; S2-C5-C9-C10 -116°; hydrogen bond N7-H···O4 2.04 Å | 0.91 |

### CS(=O)(=O)[C@H](CC(=O)O)c1ccccc1

| conformer | shape | energy above the lowest (kJ/mol) |
| --- | --- | --- |
| 1 | C1-S2-C5-C6 178°; S2-C5-C6-C7 165°; C5-C6-C7-O8 -21°; C6-C7-O9-H22 177°; S2-C5-C10-C11 63° | 0.00 |
| 2 | C1-S2-C5-C6 177°; S2-C5-C6-C7 176°; C5-C6-C7-O8 134°; C6-C7-O9-H22 -179°; S2-C5-C10-C11 -115° | 4.90 |
| 3 | C1-S2-C5-C6 75°; S2-C5-C6-C7 167°; C5-C6-C7-O8 -29°; C6-C7-O9-H22 177°; S2-C5-C10-C11 -75° | 8.19 |
| 4 | C1-S2-C5-C6 81°; S2-C5-C6-C7 76°; C5-C6-C7-O8 34°; C6-C7-O9-H22 -179°; S2-C5-C10-C11 104° | 10.48 |

### CS(=O)(=O)[C@H](CF)c1ccccc1

| conformer | shape | energy above the lowest (kJ/mol) |
| --- | --- | --- |
| 1 | C1-S2-C5-C6 80°; S2-C5-C6-F7 -63°; S2-C5-C8-C9 -74° | 0.00 |
| 2 | C1-S2-C5-C6 -69°; S2-C5-C6-F7 69°; S2-C5-C8-C9 -108° | 2.15 |
| 3 | C1-S2-C5-C6 81°; S2-C5-C6-F7 176°; S2-C5-C8-C9 -72° | 6.59 |
| 4 | C1-S2-C5-C6 -73°; S2-C5-C6-F7 169°; S2-C5-C8-C9 -116° | 11.71 |
| 5 | C1-S2-C5-C6 82°; S2-C5-C6-F7 79°; S2-C5-C8-C9 -78° | 15.86 |

### CS(=O)(=O)[C@H](CO)c1ccccc1

| conformer | shape | energy above the lowest (kJ/mol) |
| --- | --- | --- |
| 1 | C1-S2-C5-C6 -174°; S2-C5-C6-O7 74°; C5-C6-O7-H20 -58°; S2-C5-C8-C9 -114°; hydrogen bond O7-H···O3 2.06 Å | 0.00 |
| 2 | C1-S2-C5-C6 91°; S2-C5-C6-O7 -51°; C5-C6-O7-H20 80°; S2-C5-C8-C9 -76°; hydrogen bond O7-H···O4 2.23 Å | 3.03 |
| 3 | C1-S2-C5-C6 173°; S2-C5-C6-O7 -71°; C5-C6-O7-H20 61°; S2-C5-C8-C9 63°; hydrogen bond O7-H···O4 2.09 Å | 4.08 |
| 4 | C1-S2-C5-C6 176°; S2-C5-C6-O7 173°; C5-C6-O7-H20 64°; S2-C5-C8-C9 64° | 7.34 |
| 5 | C1-S2-C5-C6 175°; S2-C5-C6-O7 167°; C5-C6-O7-H20 177°; S2-C5-C8-C9 -116° | 12.64 |